Bond strengths of ClCC1C=CC1 (computed, isolated molecules, 298.15 K, ±0.018 eV)

| bond | radicals formed | bond dissociation enthalpy (eV) |
| --- | --- | --- |
| C-Cl | chlorine atom ([Cl]) + [CH2]C1C=CC1 | 3.676 |
| C-C | [CH2]Cl + [CH]1C=CC1 | 3.487 |
| C-H | Cl[CH]C1C=CC1 + hydrogen atom ([H]) | 4.217 |
| C-H | ClC[C]1C=CC1 + hydrogen atom ([H]) | 3.897 |
| C-H | ClCC1[C]=CC1 + hydrogen atom ([H]) | 4.850 |
| C-H | ClCC1C=[C]C1 + hydrogen atom ([H]) | 4.841 |
| C-H | ClCC1[CH]C=C1 + hydrogen atom ([H]) | 3.954 |